Calculated enthalpies of isomers (isolated molecules, 298.15 K)

C12H15ClO2Si (±3 kJ/mol):

isomer	enthalpy above the lowest of these (kJ/mol)
C=Cc1ccc([Si](C)(C)CCl)c(O)c1C=O	13.2
C[Si](C)(C)C(=O)CC(=O)c1ccc(Cl)cc1	0.0

C11H13N5O6 (±4 kJ/mol):

isomer	enthalpy above the lowest of these (kJ/mol)
CC(C)(C)CC(=O)NC(=O)c1nnnc(C(=O)O)c1[N+](=O)[O-]	123.0
C[C@H](COC(=O)n1ccnc1C=O)[C@H](O)COc1nnno1	0.0
N#Cc1cc(OCN2CCOC2)nc([N+](=O)[O-])c1OCNO	343.0

C10H18N2O2 (±3 kJ/mol):

isomer	enthalpy above the lowest of these (kJ/mol)
NC[C@]1(C(N)=O)C[C@H]2CCCC[C@H]2O1	0.0
CC(=O)N[C@H]1CCC[C@H]2COCN[C@@H]21	31.9
CC(=O)N[C@H]1CC[C@@H](C=O)C[C@@H]1CN	26.0
CC[C@]1(C(N)=O)CC[C@H]2[C@@H](C1)[C@H]2NO	242.6
CC(=O)NCC(=O)N(C)CC1CCC1	88.3
CC(=O)N[C@H](CCC1CC1)CC(N)=O	39.8
CC(=O)N[C@H]1C[C@H]2NCC[C@H]2C[C@@H]1O	29.6
O=[N+]([O-])[C@]12CCCCC[C@H]1NCCC2	314.2

C7H6O3 (±1.9 kJ/mol):

isomer	enthalpy above the lowest of these (kJ/mol)
C#CCC(=O)/C=C/C(=O)O	60.3
C#C/C=C\[C@H](C=O)C(=O)O	80.5
CC#CC(=O)CC(=O)C=O	112.1
C#CCOC(=O)[C@H](O)C#C	245.9
COC1=CC(=O)C=CC1=O	0.0

C12H17N5OS (±3 kJ/mol):

isomer	enthalpy above the lowest of these (kJ/mol)
C[C@H](NC(=O)c1c[nH]cn1)N[C@@H]1CC[C@H](C#N)SC1	32.2
O=C(Nc1ccncn1)N[C@H]1N[C@H]2CCC[C@@H]2CS1	0.0

C5H3FOS (±1.5 kJ/mol):

isomer	enthalpy above the lowest of these (kJ/mol)
O=Cc1cc(F)cs1	0.0
O=Cc1cscc1F	6.6
O=Cc1ccc(F)s1	10.1

C8H18NO3P (±2 kJ/mol):

isomer	enthalpy above the lowest of these (kJ/mol)
CP(C)C[C@H]1CO[C@@H](CN)C1(O)O	0.0
COC(CNC(C)=O)(OC)P(C)C	45.8
COC(CP(C)C)(NC(C)=O)OC	13.5

C5H6N2O5 (±0.9 kJ/mol):

isomer	enthalpy above the lowest of these (kJ/mol)
NC(=O)[C@H]1C[C@@H]([N+](=O)[O-])OC1=O	2.4
NC(=O)[C@H]1C[C@H]([N+](=O)[O-])OC1=O	0.0